## Conformers of C[C@H]1C[C@H](O)C(=O)O1, computed (gas phase, atoms numbered as in the SMILES, hydrogens last, from a machine-learned potential, ±0.4 kJ/mol)

conformer: shape, relative energy (kJ/mol)
1: C3-C4-O5-H16 -147°, 0.0
2: C3-C4-O5-H16 -168°, 2.5